Bond lengths and angles (computed, gas phase, atoms numbered as in the SMILES, hydrogens last)

**Nc1cnncc1CO**

bond: length (Å)
- N1-C2: 1.373
- C2:C3: 1.403
- C3:N4: 1.324
- N4:N5: 1.335
- N5:C6: 1.331
- C6:C7: 1.391
- C7-C8: 1.498
- C8-O9: 1.427
- C7:C2: 1.391
- N1-H10: 1.005
- N1-H11: 1.008
- C3-H12: 1.083
- C6-H13: 1.084
- C8-H14: 1.091
- C8-H15: 1.090
- O9-H16: 0.960

angle: value (degrees)
- N1-C2-C3: 122.0
- N1-C2-C7: 122.1
- C3-C2-C7: 115.8
- C2-C3-N4: 124.5
- C3-N4-N5: 120.0
- N4-N5-C6: 118.0
- N5-C6-C7: 125.4
- C6-C7-C8: 122.3
- C6-C7-C2: 116.3
- C8-C7-C2: 121.3
- C7-C8-O9: 112.5

**C=C(C)/C=C/C(=O)OCc1cccs1**

bond: length (Å)
- C1=C2: 1.342
- C2-C3: 1.499
- C2-C4: 1.457
- C4=C5: 1.341
- C5-C6: 1.474
- C6=O7: 1.208
- C6-O8: 1.349
- O8-C9: 1.442
- C9-C10: 1.490
- C10:C11: 1.369
- C11:C12: 1.420
- C12:C13: 1.367
- C13:S14: 1.709
- S14:C10: 1.719
- C1-H15: 1.081
- C1-H16: 1.081
- C3-H17: 1.091
- C3-H18: 1.090
- C3-H19: 1.087
- C4-H20: 1.084
- C5-H21: 1.080
- C9-H22: 1.086
- C9-H23: 1.087
- C11-H24: 1.079
- C12-H25: 1.079
- C13-H26: 1.077

angle: value (degrees)
- C1-C2-C3: 122.1
- C1-C2-C4: 119.0
- C3-C2-C4: 118.9
- C2-C4-C5: 125.0
- C4-C5-C6: 120.0
- C5-C6-O7: 125.7
- C5-C6-O8: 110.6
- O7-C6-O8: 123.7
- C6-O8-C9: 115.1
- O8-C9-C10: 112.0
- C9-C10-C11: 127.9
- C9-C10-S14: 121.0
- C11-C10-S14: 111.0
- C10-C11-C12: 112.7

**CC1(C)C[C@H](C#N)[C@H](Cl)[C@]1(Cl)C(=O)N/C=N/O**

bond: length (Å)
- C1-C2: 1.530
- C2-C3: 1.522
- C2-C4: 1.540
- C4-C5: 1.550
- C5-C6: 1.460
- C6#N7: 1.156
- C5-C8: 1.553
- C8-Cl9: 1.768
- C8-C10: 1.536
- C10-Cl11: 1.791
- C10-C12: 1.536
- C12=O13: 1.215
- C12-N14: 1.357
- N14-C15: 1.387
- C15=N16: 1.272
- N16-O17: 1.400
- C10-C2: 1.561
- C1-H18: 1.090
- C1-H19: 1.090
- C1-H20: 1.087
- C3-H21: 1.089
- C3-H22: 1.090
- C3-H23: 1.091
- C4-H24: 1.085
- C4-H25: 1.089
- C5-H26: 1.090
- C8-H27: 1.085
- N14-H28: 1.007
- C15-H29: 1.082
- O17-H30: 0.959

angle: value (degrees)
- C1-C2-C3: 109.1
- C1-C2-C4: 109.3
- C1-C2-C10: 111.4
- C3-C2-C4: 112.4
- C3-C2-C10: 112.5
- C4-C2-C10: 102.0
- C2-C4-C5: 106.4
- C4-C5-C6: 112.1
- C4-C5-C8: 105.5
- C6-C5-C8: 115.1
- C5-C6-N7: 176.1
- C5-C8-Cl9: 115.8
- C5-C8-C10: 105.9
- Cl9-C8-C10: 113.7

**CC1(C)C[C@H](C#N)[C@@H](Cl)[C@]1(Cl)C(=O)N/C=N/O**

bond: length (Å)
- C1-C2: 1.534
- C2-C3: 1.522
- C2-C4: 1.542
- C4-C5: 1.553
- C5-C6: 1.461
- C6#N7: 1.156
- C5-C8: 1.539
- C8-Cl9: 1.767
- C8-C10: 1.528
- C10-Cl11: 1.799
- C10-C12: 1.528
- C12=O13: 1.214
- C12-N14: 1.361
- N14-C15: 1.387
- C15=N16: 1.272
- N16-O17: 1.400
- C10-C2: 1.562
- C1-H18: 1.088
- C1-H19: 1.089
- C1-H20: 1.088
- C3-H21: 1.090
- C3-H22: 1.087
- C3-H23: 1.091
- C4-H24: 1.088
- C4-H25: 1.088
- C5-H26: 1.089
- C8-H27: 1.085
- N14-H28: 1.007
- C15-H29: 1.082
- O17-H30: 0.959

angle: value (degrees)
- C1-C2-C3: 108.2
- C1-C2-C4: 109.7
- C1-C2-C10: 110.9
- C3-C2-C4: 112.2
- C3-C2-C10: 114.0
- C4-C2-C10: 101.7
- C2-C4-C5: 106.6
- C4-C5-C6: 113.3
- C4-C5-C8: 105.3
- C6-C5-C8: 111.5
- C5-C6-N7: 178.3
- C5-C8-Cl9: 113.1
- C5-C8-C10: 104.3
- Cl9-C8-C10: 115.2